# Tautomers (computed, gas phase, 298.15 K, ±0.016 eV)

tautomer A	tautomer B	ΔH (A to B) (eV)	ΔG (A to B) (eV)	B at equilibrium (%)
CSSCCC(=O)O	CSSCC=C(O)O	0.958	0.962	<1